**Geometry, calculated (gas phase, Å, at the energy minimum)**

OB(O)[C@H]1NCN[C@H]2CCCC[C@@H]21, C8H17BN2O2

30
C8H17BN2O2
H 1.42 0.97 -0.62
C 1.13 1.75 1.98
H 0.87 -1.45 -1.20
O -2.28 -2.65 -0.81
B -0.96 -2.54 -0.51
H 0.74 3.14 0.37
H -0.41 0.53 2.86
N -0.89 -0.66 -2.11
H -0.71 2.38 1.03
H 1.66 -0.84 1.09
H -0.88 0.96 -3.41
N -0.43 1.56 -1.47
C -0.32 0.60 -2.55
C -0.17 -0.19 0.18
H 2.18 1.65 1.72
H 0.24 -1.60 1.77
C 0.63 -0.65 1.40
H -1.21 -0.01 0.48
H -0.11 2.47 -1.80
C 0.34 2.20 0.76
H -0.84 -1.31 -2.89
C 0.37 1.14 -0.33
H 1.07 2.50 2.77
O -0.33 -3.54 0.17
H 1.21 0.07 3.35
H -2.55 -1.86 -1.30
C -0.18 -1.23 -0.95
H 0.74 0.46 -2.85
C 0.61 0.41 2.50
H -0.94 -4.25 0.39

Rotational constants (GHz): 1.108, 0.652, 0.450

OB(O)[C@H]1NCN[C@@H]2CCCC[C@H]21, C8H17BN2O2

30
C8H17BN2O2
C -0.97 0.02 0.27
C 1.19 1.09 -0.42
H 0.89 -3.30 1.29
H 0.67 0.40 1.53
H -1.54 -0.57 2.24
C -1.04 -2.35 1.12
N -1.49 1.37 0.49
C 0.54 0.05 0.50
H 1.03 -1.73 -0.61
O 1.32 1.89 -2.82
C 1.14 -1.35 0.40
H -2.50 1.37 0.39
C -1.65 -0.96 1.22
H -1.35 3.29 -0.29
H -1.22 -2.76 0.12
H -2.72 -0.99 1.01
H 2.23 1.22 -0.09
H 2.22 -1.29 0.60
N 0.54 2.42 -0.27
O 1.46 -0.43 -2.51
H 1.58 -0.39 -3.46
C 0.46 -2.30 1.38
H -1.53 -3.02 1.83
H 0.64 -1.97 2.40
B 1.30 0.82 -1.99
H -1.15 -0.32 -0.76
H 1.18 2.68 -2.28
H -1.07 2.02 -1.50
H 0.71 2.78 0.66
C -0.89 2.31 -0.45

Rotational constants (GHz): 1.206, 0.653, 0.497

OB(O)[C@H]1O[C@H]2[C@H](O)CO[C@H]2CC[C@@H]1Cl, C8H14BClO5

29
C8H14BClO5
C 0.45 0.43 -1.98
H 0.27 -1.90 0.02
H 0.03 -0.21 3.00
C 1.36 1.64 0.08
H 3.42 1.26 2.01
H 1.43 -0.05 -2.02
H -0.58 -1.45 -2.14
C 0.49 1.71 -1.16
C -1.88 -1.56 0.21
H 1.18 2.51 0.70
O 2.90 0.99 2.76
H -1.64 -3.49 0.09
O -1.87 0.05 -1.53
O 0.85 0.09 3.40
H 0.85 2.54 -1.77
H -0.52 1.96 -0.85
C -0.46 -1.09 -0.06
C -0.58 -0.57 -1.49
H 1.81 -0.43 0.39
H -2.10 -1.58 1.28
H -3.03 0.28 0.14
Cl 3.11 1.76 -0.37
C -2.71 -0.52 -0.53
H -3.58 -0.99 -0.99
B 1.69 0.49 2.41
H 0.18 0.67 -3.01
O -2.12 -2.81 -0.40
C 1.21 0.34 0.89
O -0.16 -0.08 0.90

Rotational constants (GHz): 0.830, 0.390, 0.295

OB(O)[C@H]1O[C@H]2[C@@H](CC[C@H]1Cl)OC[C@H]2O, C8H14BClO5

29
C8H14BClO5
O -0.07 -0.20 -0.86
H 0.81 -3.01 -0.98
O 0.08 -2.40 0.84
H 1.53 -1.08 -2.10
O -0.47 3.42 -1.72
O 2.32 -1.02 -1.55
H 0.91 -1.09 2.21
C 0.82 -0.30 0.24
H 0.14 4.06 -2.08
C 0.19 -1.08 1.38
C -2.13 0.05 0.96
C -1.64 1.32 0.27
C -0.79 1.03 -0.97
C 1.89 -1.28 -0.23
C 1.19 -2.63 -0.02
Cl -0.76 2.39 1.44
H 1.75 1.13 -1.74
B 0.12 2.21 -1.52
H -3.03 0.29 1.52
H 1.85 -3.37 0.42
H -0.95 0.08 2.74
H 2.78 -1.19 0.40
H -2.41 -0.65 0.17
H -2.48 1.93 -0.04
C -1.15 -0.62 1.92
O 1.42 2.03 -1.86
H -1.53 0.81 -1.76
H -1.63 -1.49 2.36
H 1.22 0.68 0.54

Rotational constants (GHz): 0.750, 0.512, 0.354

OB(O)[C@H]1O[C@H]2[C@@H](O)CO[C@@H]2CC[C@H]1Cl, C8H14BClO5

29
C8H14BClO5
H -0.49 1.46 1.10
C 2.08 1.31 0.41
O 0.37 -0.69 -3.54
H -1.20 -0.26 2.90
C -1.81 -0.62 -0.53
C 2.13 1.59 1.91
C 1.07 0.18 0.35
H 3.01 1.16 2.38
H 0.98 -0.12 -3.06
C -0.82 -0.51 1.91
H 3.05 1.03 0.00
C 0.09 0.60 1.44
Cl -2.25 1.05 -1.07
H 2.11 2.67 2.08
H -1.49 -2.17 -4.09
H -0.22 -1.41 2.04
H -0.10 -1.89 -0.62
H 1.06 2.15 -1.01
H 1.54 -0.76 0.67
H -2.53 -1.25 -1.03
B -0.53 -1.24 -2.69
O -1.51 -2.06 -3.13
C -2.01 -0.78 0.99
C -0.44 -0.96 -1.12
H -2.85 -0.15 1.26
O 0.97 0.97 2.49
O 0.56 0.05 -0.95
H -2.34 -1.81 1.14
O 1.57 2.46 -0.25

Rotational constants (GHz): 0.818, 0.412, 0.348

OB(O)[C@H]1OCC[C@H]1Sc1cnsc1, C7H10BNO3S2

24
C7H10BNO3S2
S 1.13 0.37 -1.19
C 1.05 2.30 1.43
H 0.91 3.03 -0.64
H 1.66 -2.62 -0.63
H -1.11 1.22 -0.90
C 0.83 -2.39 -1.29
B -0.61 -0.99 1.25
C 0.29 2.57 0.13
H -1.30 -0.45 -2.93
H 1.06 -1.03 2.15
H 2.12 2.20 1.26
H -1.67 -2.58 0.92
C -0.22 1.18 -0.27
S -0.16 -3.57 -2.00
O 0.40 -1.66 1.86
N -1.16 -2.51 -2.76
H -0.57 3.22 0.31
H 0.87 3.08 2.17
C 0.38 -1.15 -1.65
O 0.56 1.05 1.93
C -0.76 -1.28 -2.50
O -1.72 -1.62 0.80
C -0.52 0.59 1.11
H -1.46 1.04 1.44

Rotational constants (GHz): 1.050, 0.409, 0.349